Calculated positions (Å), a relaxed molecule. Atoms in no particular order

25
C7H14N2O2
O 1.773 0.938 -1.158
H -2.998 1.244 0.209
H 0.711 -1.980 2.663
C 1.577 -0.465 -0.978
N -1.263 0.325 -0.614
H 1.043 2.794 -1.182
C 1.529 -1.262 2.697
C -1.923 -0.119 -1.839
H 1.135 -0.317 3.070
H -1.197 2.465 -0.790
N 1.200 -0.826 0.342
H -1.186 -0.239 -2.631
H 0.815 -0.812 -1.673
H -2.409 -1.078 -1.660
O 3.319 -1.087 1.110
H 2.304 -1.614 3.368
H -1.753 0.762 1.375
C 0.719 1.772 -1.045
C -0.584 1.565 -0.814
H -2.767 -0.470 0.604
H 2.543 -0.902 -1.200
C -2.250 0.476 0.450
H 0.222 -0.719 0.555
C 2.124 -1.052 1.326
H -2.680 0.600 -2.180

Bonds of each atom but hydrogen, with their lengths:
O1: C4 1.428, C18 1.349
C4: O1 1.428, N11 1.419, H13 1.088, H21 1.083
N5: C8 1.461, C19 1.428, C22 1.459
C7: H3 1.089, H9 1.090, H16 1.084, C24 1.509
C8: N5 1.461, H12 1.089, H14 1.090, H25 1.098
N11: C4 1.419, H23 1.007, C24 1.369
O15: C24 1.215
C18: O1 1.349, H6 1.081, C19 1.339
C19: N5 1.428, H10 1.089, C18 1.339
C22: H2 1.099, N5 1.459, H17 1.088, H20 1.089
C24: C7 1.509, N11 1.369, O15 1.215

Double bonds: O15=C24, C18=C19

SMILES: CC(=O)NCO/C=C\N(C)C

Atoms in the order of the SMILES: C7, C24, O15, N11, C4, O1, C18, C19, N5, C8, C22